Conformers (computed, gas phase, atoms numbered as in the SMILES, hydrogens last, machine-learned potential, ±0.1 kcal/mol)

O=C(CCl)c1cccc(Cl)c1:

conformer,shape,ΔE (kcal/mol)
1,O1-C2-C3-Cl4 -112°; O1-C2-C5-C6 4°,0.00
2,O1-C2-C3-Cl4 111°; O1-C2-C5-C6 176°,0.02
3,O1-C2-C3-Cl4 0°; O1-C2-C5-C6 1°,0.84
4,O1-C2-C3-Cl4 0°; O1-C2-C5-C6 -179°,0.91

O=C(CCl)c1cccc(S)c1:

conformer,shape,ΔE (kcal/mol)
1,O1-C2-C3-Cl4 -111°; O1-C2-C5-C6 -176°; C8-C9-S10-H17 -179°,0.00
2,O1-C2-C3-Cl4 -112°; O1-C2-C5-C6 -175°; C8-C9-S10-H17 0°,0.29
3,O1-C2-C3-Cl4 -114°; O1-C2-C5-C6 6°; C8-C9-S10-H17 169°,0.30
4,O1-C2-C3-Cl4 112°; O1-C2-C5-C6 -4°; C8-C9-S10-H17 3°,0.35
5,O1-C2-C3-Cl4 0°; O1-C2-C5-C6 -179°; C8-C9-S10-H17 180°,0.76